Conformers of COC(=O)CNC(=O)COS(=O)(=O)O, computed (isolated molecules, atoms numbered as in the SMILES, hydrogens last, ±0.1 kcal/mol)

conformer: shape | relative energy (kcal/mol)
- 1: C1-O2-C3-O4 -2°; O2-C3-C5-N6 176°; C3-C5-N6-C7 97°; C5-N6-C7-O8 15°; N6-C7-C9-O10 21°; hydrogen bond O14-H···O4 1.71 Å | 0.00
- 2: C1-O2-C3-O4 -1°; O2-C3-C5-N6 179°; C3-C5-N6-C7 173°; C5-N6-C7-O8 4°; N6-C7-C9-O10 -161°; hydrogen bond O14-H···O8 1.66 Å | 0.69
- 3: C1-O2-C3-O4 0°; O2-C3-C5-N6 -179°; C3-C5-N6-C7 175°; C5-N6-C7-O8 -177°; N6-C7-C9-O10 173°; hydrogen bond O14-H···O8 1.66 Å | 4.14
- 4: C1-O2-C3-O4 -1°; O2-C3-C5-N6 168°; C3-C5-N6-C7 75°; C5-N6-C7-O8 -174°; N6-C7-C9-O10 -178°; hydrogen bond O14-H···O8 1.67 Å | 5.01
- 5: C1-O2-C3-O4 0°; O2-C3-C5-N6 179°; C3-C5-N6-C7 -175°; C5-N6-C7-O8 0°; N6-C7-C9-O10 -1° | 5.99